**Proton affinities, computed (gas phase, 298.15 K, machine-learned potential, ±0.5 kcal/mol)**

CC(C)(C)C1CC(S)CCC1=O

ion formed: atom | proton affinity (kcal/mol)
CC(C)(C)C1CC(S)CCC1=[OH+]: O | 204.0
CC(C)(C)C1CC([SH2+])CCC1=O: S | 189.7

CCS(=O)(=O)NCC(C)C

CCS(=O)(=[OH+])NCC(C)C: O | 198.5

CSC(CCNC(C)=O)CN(C)C

CSC(CCNC(C)=O)C[NH+](C)C: N | 246.4
CSC(CCNC(C)=[OH+])CN(C)C: O | 227.6

CC(=O)NC1(C=Nc2ccccc2)CCCCNC1

CC(=O)NC1(C=Nc2ccccc2)CCCC[NH2+]C1: N | 240.5
CC(=O)NC1(C=[NH+]c2ccccc2)CCCCNC1: N | 240.0
CC(=[OH+])NC1(C=Nc2ccccc2)CCCCNC1: O | 223.7

C=Cc1cnc(Br)nc1

C=Cc1cnc(Br)[nH+]c1: N | 211.6

[N-]=[N+]=NC(=O)C=CCC=O

[N-]=[N+]=NC(=[OH+])C=CCC=O: O | 207.0
[N-]=[N+]=NC(=O)C=CCC=[OH+]: O | 189.6